Relaxed molecules, calculated positions (Å). Atoms in the order of the SMILES, hydrogens last

CC(C)(C)CNC(=O)CC=O

Positions:
C1 -0.154 2.146 2.034
C2 -0.237 1.280 0.781
C3 0.203 2.093 -0.434
C4 -1.668 0.790 0.586
C5 0.709 0.089 0.985
N6 0.750 -0.830 -0.133
C7 0.089 -2.003 -0.122
O8 -0.572 -2.414 0.818
C9 0.209 -2.872 -1.367
C10 0.816 -2.353 -2.639
O11 1.376 -1.291 -2.792
H12 -0.462 1.585 2.917
H13 -0.808 3.015 1.942
H14 0.863 2.508 2.196
H15 -0.442 2.963 -0.565
H16 0.149 1.501 -1.349
H17 1.228 2.450 -0.316
H18 -1.753 0.169 -0.306
H19 -2.343 1.638 0.471
H20 -1.998 0.196 1.439
H21 0.396 -0.484 1.857
H22 1.720 0.461 1.162
H23 1.221 -0.578 -0.988
H24 0.775 -3.766 -1.088
H25 -0.791 -3.245 -1.599
H26 0.726 -3.047 -3.492

N#CC/C=C\C(O)O

Positions:
N1 3.434 0.616 -0.306
C2 2.530 -0.104 -0.283
C3 1.369 -0.997 -0.224
C4 0.514 -0.683 0.977
C5 -0.692 -0.120 0.940
C6 -1.404 0.328 -0.308
O7 -0.594 1.078 -1.177
O8 -2.517 1.063 0.127
H9 1.736 -2.022 -0.164
H10 0.814 -0.883 -1.151
H11 0.940 -0.940 1.938
H12 -1.233 0.048 1.861
H13 -1.723 -0.526 -0.912
H14 -0.185 1.783 -0.664
H15 -2.987 1.361 -0.654

FC(F)(F)O[C@H]1N[C@H]1[C@H]1CO1

Positions:
F1 3.311 -0.292 0.561
C2 2.100 -0.003 0.994
F3 1.404 -1.139 1.097
F4 2.202 0.495 2.232
O5 1.543 0.868 0.138
C6 0.230 1.266 0.476
N7 -0.441 1.893 -0.616
C8 -0.930 0.585 -0.133
C9 -0.763 -0.543 -1.081
C10 -1.332 -1.851 -0.777
O11 -1.967 -0.978 -1.717
H12 0.161 1.682 1.471
H13 -1.016 2.664 -0.303
H14 -1.845 0.559 0.446
H15 0.097 -0.477 -1.735
H16 -0.883 -2.737 -1.204
H17 -1.873 -1.990 0.152

CC(=O)Cc1cc(Oc2ccccc2)on1

Positions:
C1 4.122 0.137 -1.111
C2 3.422 -0.643 -0.032
O3 3.468 -0.336 1.137
C4 2.611 -1.847 -0.492
C5 1.301 -1.378 -1.033
C6 0.243 -0.754 -0.320
C7 -0.662 -0.508 -1.304
O8 -1.875 0.039 -1.343
C9 -2.338 0.531 -0.121
C10 -3.344 -0.167 0.525
C11 -3.849 0.343 1.717
C12 -3.345 1.526 2.243
C13 -2.334 2.210 1.576
C14 -1.824 1.716 0.381
O15 -0.228 -0.919 -2.492
N16 1.051 -1.483 -2.315
H17 4.961 -0.452 -1.482
H18 4.487 1.080 -0.712
H19 3.451 0.304 -1.952
H20 2.454 -2.497 0.365
H21 3.135 -2.386 -1.280
H22 0.175 -0.532 0.728
H23 -3.718 -1.082 0.093
H24 -4.636 -0.189 2.231
H25 -3.741 1.917 3.170
H26 -1.944 3.133 1.980
H27 -1.043 2.233 -0.157